Calculated positions (Å) and forces (eV/Å, ±0.009), a distorted molecule. Atoms in the order of the SMILES, hydrogens last

**C#C[C@@](N)(O)CO**

Energy above the relaxed shape: 2.679 eV

atom x y z Fx Fy Fz
C1 2.479 0.557 0.849 8.599 3.865 3.676
C2 1.459 0.311 0.372 -7.201 -2.758 -1.813
C3 0.128 -0.236 -0.006 4.098 -3.267 -8.104
N4 -0.094 0.098 -1.596 -0.159 3.029 1.620
O5 0.140 -1.700 -0.243 -0.009 1.078 2.028
C6 -1.024 0.161 0.655 1.967 3.023 9.494
O7 -2.173 -0.387 0.409 -3.257 -1.238 -2.835
H8 3.453 1.105 1.264 -2.795 -1.933 -1.250
H9 0.565 -0.295 -2.287 -0.111 -0.221 1.319
H10 0.087 1.140 -1.620 -0.339 -1.294 -0.413
H11 -0.776 -1.947 -0.022 0.498 -0.118 -0.175
H12 -0.771 -0.222 1.812 -0.329 0.814 -2.352
H13 -1.033 1.253 0.918 -0.091 -0.453 -0.986
H14 -2.287 -0.137 -0.520 -0.871 -0.526 -0.211